## Calculated isomers of C10H18N4O2S (isolated molecules, 298.15 K, ±0.7 kcal/mol)

isomer: ΔH relative to the lowest isomer listed (kcal/mol)
C=CN1[C@H](/C=N/O)N[C@H]2S[C@H](N(C)C)OC[C@H]21: 71.1
NNc1cc([C@H](CO)[C@@H]2CSC[C@@H]2NO)c[nH]1: 57.0
N[C@H](Nc1cnns1)[C@H]1CC[C@H](O)[C@@H](CO)C1: 13.8
O=S(=O)(Nc1ncn[nH]1)C1CCCCCCC1: 0.0